## Calculated heats of reaction (gas phase, 298.15 K, ±2 kJ/mol)

reaction	reaction enthalpy (kJ/mol)	ΔG (kJ/mol)	log10 K
CC(C)(CN)C[N+](=O)[O-] + ClCl (chlorine) -> CC(CN)(CCl)C[N+](=O)[O-] + Cl (hydrogen chloride)	-115	-113	19.8
CC(C)(CN)C[N+](=O)[O-] + C (methane) -> CC(C)CN + CC[N+](=O)[O-]	29	15	-2.6
CC(C)(CN)C[N+](=O)[O-] + ClCl (chlorine) -> CC(C)(CN)C(Cl)[N+](=O)[O-] + Cl (hydrogen chloride)	-102	-99	17.3
CC(C)(CN)C[N+](=O)[O-] + C (methane) -> CC(C)C[N+](=O)[O-] + CCN (ethylamine)	27	13	-2.2
CC(C)(CN)C[N+](=O)[O-] + 3 [H][H] (hydrogen) -> CC(C)(CN)CN + 2 O (water)	-423	-410	71.9
CSC=CC(C)O + O (water) -> CSC(O)CC(C)O	-54	-4	0.6
CSC=CC(C)O -> CSC=CC(C)=O + [H][H] (hydrogen)	46	8	-1.3
CSC=CC(C)O -> C=CC=CSC + O (water)	34	-12	2.2
CSC=CC(C)O + [H][H] (hydrogen) -> CSCCC(C)O	-124	-83	14.6
CSC=CC(C)O + C=CC=C (1,3-butadiene) -> CSC1CC=CCC1C(C)O	-160	-94	16.4
CSC=CC(C)O + ClCl (chlorine) -> CSC=CC(C)(O)Cl + Cl (hydrogen chloride)	-141	-138	24.1
CSC=CC(C)O + O (water) -> CSCC(O)C(C)O	-56	-4	0.8
COc1nsnc1Cl + ClCl (chlorine) -> ClCOc1nsnc1Cl + Cl (hydrogen chloride)	-117	-114	20.0
C=C(C)[Si](C)(C)C + Cl (hydrogen chloride) -> CC(CCl)[Si](C)(C)C	-60	-15	2.7
C=C(C)[Si](C)(C)C + C=CC=C (1,3-butadiene) -> CC1([Si](C)(C)C)CC=CCC1	-156	-91	15.9
C=C(C)[Si](C)(C)C + BrBr (bromine) -> CC(Br)(CBr)[Si](C)(C)C	-129	-78	13.6
C=C(C)[Si](C)(C)C + ClCl (chlorine) -> C=C(CCl)[Si](C)(C)C + Cl (hydrogen chloride)	-124	-120	21.1
C=C(C)[Si](C)(C)C + [H][H] (hydrogen) -> CC(C)[Si](C)(C)C	-120	-83	14.6
C=C(C)[Si](C)(C)C + C (methane) -> C=C[Si](C)(C)C + CC (ethane)	15	11	-1.9
C=C(C)[Si](C)(C)C + Cl (hydrogen chloride) -> CC(C)(Cl)[Si](C)(C)C	-75	-29	5.0
C=C(C)[Si](C)(C)C + O (water) -> CC(C)(O)[Si](C)(C)C	-41	7	-1.2